Conformers, computed (isolated molecules, atoms numbered as in the SMILES, hydrogens last, ±0.4 kJ/mol)

**Cc1nc(CP(C)C)ns1**

{"conformer": "1", "shape": "N3-C4-C5-P6 -91°; C4-C5-P6-C7 -57°", "delta_e_kj_per_mol": 0.0}
{"conformer": "2", "shape": "N3-C4-C5-P6 -70°; C4-C5-P6-C7 83°", "delta_e_kj_per_mol": 4.1}
{"conformer": "3", "shape": "N3-C4-C5-P6 -83°; C4-C5-P6-C7 -177°", "delta_e_kj_per_mol": 4.7}

**CC(C)c1cnccc1C(F)(F)F**

{"conformer": "1", "shape": "C1-C2-C4-C5 -62°; C8-C9-C10-F11 0°", "delta_e_kj_per_mol": 0.0}
{"conformer": "2", "shape": "C1-C2-C4-C5 96°; C8-C9-C10-F11 104°", "delta_e_kj_per_mol": 14.4}

**NC(=O)CC(=C=O)B(O)O**

{"conformer": "1", "shape": "H11-N1-C2-O3 176°; N1-C2-C4-C5 112°; C2-C4-C5-C6 -119°; C4-C5-B8-O9 -13°; C5-B8-O9-H15 -13°; hydrogen bond O9-H···O3 1.81 Å", "delta_e_kj_per_mol": 0.0}
{"conformer": "2", "shape": "H11-N1-C2-O3 -167°; N1-C2-C4-C5 -79°; C2-C4-C5-C6 -94°; C4-C5-B8-O9 -2°; C5-B8-O9-H15 178°; hydrogen bond N1-H···O9 2.18 Å", "delta_e_kj_per_mol": 15.4}
{"conformer": "3", "shape": "H11-N1-C2-O3 178°; N1-C2-C4-C5 113°; C2-C4-C5-C6 -112°; C4-C5-B8-O9 -17°; C5-B8-O9-H15 -14°; hydrogen bond O9-H···O3 1.81 Å", "delta_e_kj_per_mol": 16.4}
{"conformer": "4", "shape": "H11-N1-C2-O3 166°; N1-C2-C4-C5 -4°; C2-C4-C5-C6 112°; C4-C5-B8-O9 19°; C5-B8-O9-H15 11°", "delta_e_kj_per_mol": 32.8}

**CS[C@H]1N[C@H]1N**

{"conformer": "1", "shape": "C1-S2-C3-N4 -155°; N4-C5-N6-H13 -76°", "delta_e_kj_per_mol": 0.0}
{"conformer": "2", "shape": "C1-S2-C3-N4 60°; N4-C5-N6-H13 42°", "delta_e_kj_per_mol": 0.5}
{"conformer": "3", "shape": "C1-S2-C3-N4 -152°; N4-C5-N6-H13 -76°", "delta_e_kj_per_mol": 4.2}
{"conformer": "4", "shape": "C1-S2-C3-N4 72°; N4-C5-N6-H13 61°", "delta_e_kj_per_mol": 6.8}
{"conformer": "5", "shape": "C1-S2-C3-N4 -156°; N4-C5-N6-H13 -174°", "delta_e_kj_per_mol": 9.3}

**CS[C@H]1N[C@@H]1N**

{"conformer": "1", "shape": "C1-S2-C3-N4 78°; N4-C5-N6-H13 -34°", "delta_e_kj_per_mol": 0.0}
{"conformer": "2", "shape": "C1-S2-C3-N4 67°; N4-C5-N6-H13 -149°", "delta_e_kj_per_mol": 4.8}
{"conformer": "3", "shape": "C1-S2-C3-N4 -147°; N4-C5-N6-H13 81°", "delta_e_kj_per_mol": 5.5}
{"conformer": "4", "shape": "C1-S2-C3-N4 -160°; N4-C5-N6-H13 -153°", "delta_e_kj_per_mol": 9.6}
{"conformer": "5", "shape": "C1-S2-C3-N4 66°; N4-C5-N6-H13 77°", "delta_e_kj_per_mol": 10.2}

**C=CCC(=O)OC**

{"conformer": "1", "shape": "C1-C2-C3-C4 129°; C2-C3-C4-O5 20°; C3-C4-O6-C7 -178°", "delta_e_kj_per_mol": 0.0}
{"conformer": "2", "shape": "C1-C2-C3-C4 118°; C2-C3-C4-O5 -113°; C3-C4-O6-C7 -178°", "delta_e_kj_per_mol": 1.2}
{"conformer": "3", "shape": "C1-C2-C3-C4 -128°; C2-C3-C4-O5 -4°; C3-C4-O6-C7 -1°", "delta_e_kj_per_mol": 31.9}